Calculated bond dissociation enthalpy by substituent (isolated molecules, 298.15 K, ±0.5 kcal/mol)

| substituent | molecule | product | bond dissociation enthalpy (kcal/mol) |
| --- | --- | --- | --- |
| acetoxy | CC(=O)ON1CC([N+](=O)[O-])CC1=O | CC(=O)ON1CC([N+](=O)[O-])[CH]C1=O + [H] | 97.7 |
| amino | NN1CC([N+](=O)[O-])CC1=O | NN1CC([N+](=O)[O-])[CH]C1=O + [H] | 97.3 |
| bromo | O=C1CC([N+](=O)[O-])CN1Br | O=C1[CH]C([N+](=O)[O-])CN1Br + [H] | 97.0 |
| aminomethyl | NCN1CC([N+](=O)[O-])CC1=O | NCN1CC([N+](=O)[O-])[CH]C1=O + [H] | 96.8 |
| hydroxymethyl | O=C1CC([N+](=O)[O-])CN1CO | O=C1[CH]C([N+](=O)[O-])CN1CO + [H] | 97.3 |
| tert-butyl | CC(C)(C)N1CC([N+](=O)[O-])CC1=O | CC(C)(C)N1CC([N+](=O)[O-])[CH]C1=O + [H] | 96.5 |
| methoxycarbonyl | COC(=O)N1CC([N+](=O)[O-])CC1=O | COC(=O)N1CC([N+](=O)[O-])[CH]C1=O + [H] | 96.5 |
| cyano | N#CN1CC([N+](=O)[O-])CC1=O | N#CN1CC([N+](=O)[O-])[CH]C1=O + [H] | 97.0 |
| H | O=C1CC([N+](=O)[O-])CN1 | O=C1[CH]C([N+](=O)[O-])CN1 + [H] | 97.4 |
| trifluoromethyl | O=C1CC([N+](=O)[O-])CN1C(F)(F)F | O=C1[CH]C([N+](=O)[O-])CN1C(F)(F)F + [H] | 97.5 |
| mercapto | O=C1CC([N+](=O)[O-])CN1S | O=C1[CH]C([N+](=O)[O-])CN1S + [H] | 96.9 |
| hydroxy | O=C1CC([N+](=O)[O-])CN1O | O=C1[CH]C([N+](=O)[O-])CN1O + [H] | 95.9 |

| substituent | molecule | product | bond dissociation enthalpy (kcal/mol) |
| --- | --- | --- | --- |
| cyclopropyl | NCC(CO)CC1CC1 | NC[C](CO)CC1CC1 + [H] | 98.8 |
| carbamoyl | NCC(CO)CC(N)=O | NC[C](CO)CC(N)=O + [H] | 96.8 |
| ethyl | CCCC(CN)CO | CCC[C](CN)CO + [H] | 98.7 |
| methoxymethyl | COCCC(CN)CO | COCC[C](CN)CO + [H] | 96.2 |
| 4-methylphenyl | Cc1ccc(CC(CN)CO)cc1 | Cc1ccc(C[C](CN)CO)cc1 + [H] | 97.2 |
| benzyl | NCC(CO)CCc1ccccc1 | NC[C](CO)CCc1ccccc1 + [H] | 97.0 |
| H | CC(CN)CO | C[C](CN)CO + [H] | 98.9 |